## Bond dissociation enthalpies (computed, isolated molecules, 298.15 K, some bonds left out, from a machine-learned potential, ±0.02 eV)

### Fc1ccccc1F

bond: radicals formed; bond dissociation enthalpy (eV)
C-F: fluorine atom, [F] + Fc1[c]cccc1; 5.406
C-H: Fc1[c]cccc1F + hydrogen atom, [H]; 4.999
C-H: Fc1c[c]ccc1F + hydrogen atom, [H]; 4.936

### C#Cc1nc(CC)no1

C-C: [C]#C + CCc1n[c]on1; 6.166
C-C: C#Cc1n[c]no1 + ethyl radical, [CH2]C; 4.897
C-C: C#Cc1nc([CH2])no1 + methyl radical, [CH3]; 3.563
C-H: [C]#Cc1nc(CC)no1 + hydrogen atom, [H]; 5.842
C-H: C#Cc1nc([CH]C)no1 + hydrogen atom, [H]; 3.925
C-H: C#Cc1nc(C[CH2])no1 + hydrogen atom, [H]; 4.439

### COC1=CC1

C-O: methoxy radical, C[O] + [C]1=CC1; 4.243
C-H: [CH2]OC1=CC1 + hydrogen atom, [H]; 4.300
C-H: COC1=[C]C1 + hydrogen atom, [H]; 4.873
C-H: COC1=C[CH]1 + hydrogen atom, [H]; 4.191